## Effects of one substituent, computed (isolated molecules, 298.15 K, machine-learned potential, ±2 kJ/mol)

### Bond dissociation enthalpy

substituent: molecule, product, bond dissociation enthalpy (kJ/mol)
- H: O=C(O)c1ccc2ccccc2c1, O=C(O)c1ccc2[c]cccc2c1 + [H], 474
- ethyl: CCc1cccc2ccc(C(=O)O)cc12, CCc1cc[c]c2ccc(C(=O)O)cc12 + [H], 475
- cyano: N#Cc1cccc2ccc(C(=O)O)cc12, N#Cc1cc[c]c2ccc(C(=O)O)cc12 + [H], 475
- chloro: O=C(O)c1ccc2cccc(Cl)c2c1, O=C(O)c1ccc2[c]ccc(Cl)c2c1 + [H], 477
- hydroxy: O=C(O)c1ccc2cccc(O)c2c1, O=C(O)c1ccc2[c]ccc(O)c2c1 + [H], 478

- formyl: NC(C(=O)O)C(=O)NCC=O, N[CH]C(=O)O + O=[C]NCC=O, 303
- hydroxy: NC(C(=O)O)C(=O)NCO, N[CH]C(=O)O + O=[C]NCO, 305
- chloro: NC(C(=O)O)C(=O)NCCl, N[CH]C(=O)O + O=[C]NCCl, 305
- vinyl: C=CCNC(=O)C(N)C(=O)O, C=CCN[C]=O + N[CH]C(=O)O, 305
- isopropyl: CC(C)CNC(=O)C(N)C(=O)O, CC(C)CN[C]=O + N[CH]C(=O)O, 307

### Proton affinity

substituent: molecule, product, proton affinity (kJ/mol)
- trifluoromethyl: CC(=O)c1cnc(C(F)(F)F)cn1, CC(=O)c1cnc(C(F)(F)F)c[nH+]1, 853
- methylsulfonyl: CC(=O)c1cnc(S(C)(=O)=O)cn1, CC(=O)c1cnc(S(C)(=O)=O)c[nH+]1, 858
- carboxy: CC(=O)c1cnc(C(=O)O)cn1, CC(=O)c1cnc(C(=O)O)c[nH+]1, 862
- bromo: CC(=O)c1cnc(Br)cn1, CC(=O)c1cnc(Br)c[nH+]1, 867
- carbamoyl: CC(=O)c1cnc(C(N)=O)cn1, CC(=O)c1cnc(C(N)=O)c[nH+]1, 879